# Reaction energies (computed, isolated molecules, 298.15 K, ±2 to 5 kJ/mol)

reaction: type | heat of reaction (kJ/mol) | ΔG (kJ/mol)
- CC(O)C1(F)CC1(S)Cl + Cl ⇌ CC(O)C1(F)CC1S + ClCl: reverse of the chlorination of a saturated carbon | 105 | 102
- CC=C1CCNC1 + O ⇌ CC(O)C1CCNC1: reverse of the loss of water | -46 | 5
- CC(O)CC1c2nc(Cl)sc2SC1(C)F + Cl ⇌ CC(O)CC1c2ncsc2SC1(C)F + ClCl: reverse of the chlorination of the aromatic ring | 109 | 107
- CC(O)Cc1nc(N)c(NC(=O)CC(F)F)c([N+](=O)[O-])n1 + O ⇌ CC(O)Cc1ncc(NC(=O)CC(F)F)c(N)n1 + O[N+](=O)[O-]: reverse of the nitration of the aromatic ring with nitric acid | 113 | 106
- C#N + Cc1nc(N(C)C)nnc1CC(C)O ⇌ CC(O)Cc1nnc(N(C)C)nc1C#N + C: reverse of the exchange of groups with methane | -5 | -4
- C=COC(c1ncno1)N1CCC1SC1CCCCC1 + O ⇌ CC(O)OC(c1ncno1)N1CCC1SC1CCCCC1: reverse of the loss of water | -82 | -29
- CC(=O)Oc1nc(F)nnc1C(C)(C)C + [H][H] ⇌ CC(O)Oc1nc(F)nnc1C(C)(C)C: reverse of the loss of hydrogen from the alcohol | -64 | -23
- OC(CCl)c1nc(F)ns1 + Cl ⇌ CC(O)c1nc(F)ns1 + ClCl: reverse of the chlorination of a saturated carbon | 118 | 114
- CC + OCc1nscc1Cl ⇌ CC(O)c1nscc1Cl + C: reverse of the exchange of groups with methane | -28 | -22
- CC(O)n1cnc([N+](=O)[O-])c1 + O ⇌ CC(O)n1ccnc1 + O[N+](=O)[O-]: reverse of the nitration of the aromatic ring with nitric acid | 119 | 113